Calculated positions (nm) and forces (kJ/mol/nm, ±9), distorted molecules. Atoms in the order of the SMILES, hydrogens last

**CC(=O)c1nccc(C(=O)O)n1**

Energy above the relaxed shape: 574.1 kJ/mol

atom	x (nm)	y (nm)	z (nm)	Fx (kJ/mol/nm)	Fy (kJ/mol/nm)	Fz (kJ/mol/nm)
C1	0.2750	0.0387	-0.1630	-3182	1347	-1437
C2	0.1835	-0.0650	-0.0832	-256	8903	-3055
O3	0.2230	-0.1632	-0.0443	1679	-6394	2221
C4	0.0474	-0.0028	-0.0363	5743	8330	-6419
N5	0.0194	0.1367	-0.0678	-901	-862	634
C6	-0.0886	0.1935	0.0011	6780	-15102	2215
C7	-0.1626	0.1029	0.0761	-4891	-1837	-777
C8	-0.1368	-0.0491	0.0762	128	8679	1778
C9	-0.2240	-0.1244	0.1707	-2403	-1505	2738
O10	-0.3300	-0.0972	0.2365	4120	-53	-3289
O11	-0.1675	-0.2445	0.1887	1411	-221	-906
N12	-0.0046	-0.0669	0.0463	-7515	-9007	6648
H13	0.2884	0.1379	-0.1092	118	-1514	-456
H14	0.2221	0.0708	-0.2619	-35	-242	1775
H15	0.3565	-0.0024	-0.2144	1804	-865	538
H16	-0.1177	0.2705	-0.0286	-3888	11932	-3617
H17	-0.2755	0.1446	0.0929	2692	-1367	335
H18	-0.0816	-0.2448	0.1341	-1405	-222	1075

**O=C=CC(F)F**

Energy above the relaxed shape: 67.9 kJ/mol

atom	x (nm)	y (nm)	z (nm)	Fx (kJ/mol/nm)	Fy (kJ/mol/nm)	Fz (kJ/mol/nm)
O1	-0.0164	0.2571	-0.0471	-378	2134	72
C2	-0.0002	0.1443	-0.0508	40	-11	122
C3	0.0215	0.0184	-0.0543	752	-3228	-1295
C4	-0.0145	-0.0809	0.0548	2511	7194	1669
F5	0.0936	-0.1446	0.0910	2439	-1055	1075
F6	-0.0939	-0.1658	0.0180	-5103	-4648	-2158
H7	0.0659	-0.0252	-0.1473	-422	600	882
H8	-0.0523	-0.0171	0.1403	161	-985	-367

**COc1ccc(C[C@H](S)Br)cc1**

Energy above the relaxed shape: 643.3 kJ/mol

atom	x (nm)	y (nm)	z (nm)	Fx (kJ/mol/nm)	Fy (kJ/mol/nm)	Fz (kJ/mol/nm)
C1	-0.1327	-0.0469	0.3810	672	-1850	-8321
O2	-0.1510	0.0592	0.2717	1229	-1586	778
C3	-0.0640	0.0435	0.1567	-5236	-303	4576
C4	-0.0905	0.1461	0.0684	10782	-14267	-978
C5	0.0053	0.1322	-0.0262	-6823	12716	-4750
C6	0.0737	0.0443	-0.0758	4521	-10840	1070
C7	0.1504	0.0304	-0.1977	1783	-1978	-2766
C8	0.0856	-0.0407	-0.3286	-619	1430	17
S9	-0.0822	0.0403	-0.3751	1404	-1062	883
Br10	0.0839	-0.2309	-0.3268	-613	-1419	879
C11	0.0723	-0.0730	0.0222	1896	550	-2040
C12	0.0024	-0.0787	0.1405	873	3775	-3858
H13	-0.0300	-0.0529	0.3915	1633	61	1627
H14	-0.1649	-0.1497	0.3304	722	1719	810
H15	-0.2062	-0.0335	0.4427	-3040	1430	4219
H16	-0.1387	0.2139	0.0870	-8810	12319	3189
H17	-0.0190	0.2230	-0.1172	1075	-1664	2291
H18	0.1853	0.1223	-0.2385	-48	1111	-99
H19	0.2470	-0.0291	-0.1862	-1180	549	373
H20	0.1496	-0.0465	-0.4187	-200	1772	628
H21	-0.1343	0.0080	-0.2538	60	196	-451
H22	0.1503	-0.1440	0.0015	-126	-783	-127
H23	0.0216	-0.1544	0.2044	46	-1879	2051

**CC#CCP(=O)(O)O**

Energy above the relaxed shape: 845.5 kJ/mol

atom	x (nm)	y (nm)	z (nm)	Fx (kJ/mol/nm)	Fy (kJ/mol/nm)	Fz (kJ/mol/nm)
C1	0.2060	-0.0541	-0.2498	5873	4123	20527
C2	0.0846	-0.0175	-0.1667	-4727	621	4511
C3	-0.0176	-0.0002	-0.0845	12618	-2584	-9524
C4	-0.1218	0.0164	-0.0127	-8862	3443	4278
P5	-0.0813	0.0326	0.1708	-9580	10421	-4765
O6	-0.0064	0.1503	0.2017	1411	1283	816
O7	-0.2498	0.0463	0.2276	4578	738	3267
O8	-0.0325	-0.0926	0.2040	3366	-10422	3417
H9	0.3055	0.0484	-0.2048	-2701	-2264	-1811
H10	0.1756	-0.0443	-0.3260	-5184	1217	-18424
H11	0.2545	-0.1235	-0.1934	1130	-2789	-72
H12	-0.1696	0.1481	-0.0552	721	-3588	1473
H13	-0.2069	-0.0659	-0.0239	1433	1834	109
H14	-0.2269	0.0874	0.3288	-1190	-1483	-3862
H15	0.0601	-0.1021	0.1893	1112	-552	61

**O=C(CBr)OCc1ccc(F)cc1**

Energy above the relaxed shape: 149.6 kJ/mol

atom	x (nm)	y (nm)	z (nm)	Fx (kJ/mol/nm)	Fy (kJ/mol/nm)	Fz (kJ/mol/nm)
O1	0.2408	-0.0188	-0.0821	-15	28	26
C2	0.1586	-0.0593	-0.1602	59	-72	-25
C3	0.1776	-0.1815	-0.2460	-20	5	-2
Br4	0.2096	-0.1279	-0.4295	3	6	0
O5	0.0393	-0.0032	-0.1820	-77	54	55
C6	0.0107	0.1154	-0.1041	62	-2	-68
C7	-0.0474	0.0797	0.0294	-6	-39	40
C8	-0.1835	0.0517	0.0407	177	30	21
C9	-0.2390	0.0158	0.1629	-518	-291	971
C10	-0.1557	0.0088	0.2732	-1124	-717	2447
F11	-0.2242	-0.0359	0.4273	1972	1286	-4435
C12	-0.0204	0.0362	0.2658	-329	-291	1114
C13	0.0335	0.0715	0.1427	-145	16	-184
H14	0.0887	-0.2436	-0.2466	15	10	1
H15	0.2650	-0.2359	-0.2129	-2	-1	6
H16	0.1024	0.1730	-0.0934	-27	-6	3
H17	-0.0608	0.1702	-0.1647	-2	3	14
H18	-0.2468	0.0581	-0.0468	-31	-19	55
H19	-0.3442	-0.0059	0.1736	-21	5	-49
H20	0.0406	0.0295	0.3547	30	15	-45
H21	0.1393	0.0919	0.1339	0	-20	56

**NC(=O)[C@H](N)Cc1ccc([N+](=O)[O-])cc1**

Energy above the relaxed shape: 182.5 kJ/mol

atom	x (nm)	y (nm)	z (nm)	Fx (kJ/mol/nm)	Fy (kJ/mol/nm)	Fz (kJ/mol/nm)
N1	-0.1107	-0.3055	0.0664	-678	191	-1293
C2	-0.0394	-0.2558	-0.0401	-1758	-1870	1860
O3	-0.0820	-0.2633	-0.1529	281	473	-793
C4	0.0966	-0.2126	0.0002	2122	1656	-428
N5	0.1151	-0.1863	0.1427	-668	1388	1118
C6	0.1389	-0.0942	-0.0947	-1065	-292	1375
C7	0.0626	0.0287	-0.0636	726	2346	1596
C8	-0.0629	0.0503	-0.1185	-2453	456	-500
C9	-0.1411	0.1636	-0.0882	568	606	1119
C10	-0.0761	0.2601	0.0076	-13143	-83	-6743
N11	-0.1604	0.3814	0.0410	592	-5	-408
O12	-0.1014	0.4590	0.1151	-848	391	32
O13	-0.2722	0.3984	-0.0096	1274	-412	657
C14	0.0343	0.2462	0.0544	11139	-1159	4744
C15	0.1112	0.1312	0.0245	964	-2053	-557
H16	-0.2059	-0.3404	0.0500	954	354	253
H17	-0.0699	-0.2943	0.1561	15	-97	689
H18	0.1639	-0.2941	-0.0217	70	-412	-256
H19	0.0671	-0.0959	0.1735	1088	-1570	-654
H20	0.2131	-0.1868	0.1791	-1278	60	-924
H21	0.1222	-0.1214	-0.1950	-252	-482	-1153
H22	0.2403	-0.0727	-0.0824	1699	72	293
H23	-0.1066	-0.0302	-0.1799	251	605	133
H24	-0.2488	0.1796	-0.1265	2100	-193	712
H25	0.0805	0.3228	0.1187	-417	-476	-281
H26	0.2126	0.1137	0.0717	-1286	507	-590

**C=CCc1cc(-c2ccco2)n[nH]1**

Energy above the relaxed shape: 49.1 kJ/mol

atom	x (nm)	y (nm)	z (nm)	Fx (kJ/mol/nm)	Fy (kJ/mol/nm)	Fz (kJ/mol/nm)
C1	0.0894	-0.1029	0.4389	-6	33	-35
C2	0.0531	-0.0062	0.3546	-4	-26	8
C3	-0.0657	-0.0153	0.2634	-34	30	-13
C4	-0.0256	-0.0161	0.1193	312	-231	182
C5	-0.0801	0.0431	0.0076	-1430	1025	128
C6	-0.0080	0.0086	-0.1036	4623	-3943	3235
C7	-0.0112	0.0334	-0.2397	-890	900	-1521
C8	0.0577	-0.0033	-0.3510	154	-123	26
C9	-0.0057	0.0630	-0.4607	3	-1	69
C10	-0.1079	0.1345	-0.4076	-104	79	-7
O11	-0.1130	0.1178	-0.2729	-175	232	-612
N12	0.1005	-0.0785	-0.0573	-1858	1514	-894
N13	0.0810	-0.0869	0.0754	-513	529	-894
H14	0.0319	-0.1942	0.4472	-7	-14	2
H15	0.1763	-0.0927	0.5021	6	2	6
H16	0.1124	0.0843	0.3478	2	5	-4
H17	-0.1223	-0.1057	0.2868	-22	-7	20
H18	-0.1323	0.0695	0.2792	-2	3	8
H19	-0.1664	0.1070	0.0028	-129	47	301
H20	0.1425	-0.0693	-0.3531	-3	4	-5
H21	0.0210	0.0581	-0.5647	17	-13	0
H22	-0.1826	0.1992	-0.4498	15	-8	-13
H23	0.1455	-0.1395	0.1315	41	-36	14

**C[C@H](N)[S@](C)=O**

Energy above the relaxed shape: 47.0 kJ/mol

atom	x (nm)	y (nm)	z (nm)	Fx (kJ/mol/nm)	Fy (kJ/mol/nm)	Fz (kJ/mol/nm)
C1	-0.1702	0.0983	-0.0514	73	-4	-67
C2	-0.0322	0.0354	-0.0537	-180	-297	484
N3	-0.0373	-0.0940	-0.1154	-65	-117	-198
S4	0.0165	0.0154	0.1280	4031	7420	-2869
C5	0.1924	-0.0220	0.0941	-470	-347	205
O6	-0.0468	-0.0965	0.1755	-3374	-6553	2300
H7	-0.2384	0.0348	0.0052	-46	-8	1
H8	-0.1679	0.1966	-0.0048	6	3	9
H9	-0.2076	0.1072	-0.1531	-37	8	-6
H10	0.0399	0.0993	-0.1048	70	-25	197
H11	-0.0856	-0.1582	-0.0531	-20	-45	-65
H12	0.0549	-0.1317	-0.1322	4	2	3
H13	0.2367	-0.0426	0.1911	96	-40	6
H14	0.1950	-0.1120	0.0330	157	-44	-27
H15	0.2449	0.0605	0.0459	-244	49	28